**Computed geometry and vibrations (gas phase, Å, at the energy minimum)**

**c1ccc2c(c1)CCCN2, C9H11N**

Vibrational wavenumbers, cm⁻¹: 101, 156, 273, 312, 357, 427, 445, 475, 522, 551, 588, 664, 724, 744, 762, 834, 861, 891, 900, 952, 973, 984, 1031, 1057, 1104, 1124, 1144, 1172, 1203, 1209, 1237, 1274, 1291, 1313, 1341, 1372, 1381, 1393, 1470, 1485, 1493, 1517, 1528, 1541, 1636, 1660, 2968, 3024, 3049, 3076, 3092, 3103, 3164, 3167, 3190, 3208, 3602
Zero-point energy: 4.967 eV
Entropy at 298.15 K (vibrations below 60 cm^-1 counted as 60): 362.5 J/(mol K)
Rotational constants (GHz): 2.866, 1.164, 0.853

21
c1ccc2c(c1)CCCN2
H 1.8958 -1.0040 1.3616
H -2.6915 0.8129 -0.8953
N -0.3404 1.6929 -0.1143
C -1.5236 -2.3246 -0.3673
H -1.8333 -3.3582 -0.4139
C -2.4059 -1.3042 -0.7119
H 1.5590 1.8421 -1.0505
H 0.4551 -2.7775 0.3177
C 0.1919 -0.6703 0.1153
H 2.7907 1.3848 1.0692
C -2.0014 0.0184 -0.6399
C 1.6018 -0.3431 0.5451
C -0.2400 -1.9933 0.0432
C 1.7402 1.1161 0.9613
H 1.2499 1.2814 1.9217
H 1.1884 3.0555 0.1822
H 2.2865 -0.5470 -0.2826
C -0.7053 0.3505 -0.2292
C 1.0773 2.0038 -0.0767
H -3.4114 -1.5379 -1.0325
H -0.8838 2.3017 -0.7034

**C=C[C@@H]1Cc2nc(O[C@@]3(C)Cc4conc4C[C@@H]3F)oc2C1, C16H17FN2O3**

Vibrational wavenumbers, cm⁻¹: 21, 30, 46, 68, 93, 98, 129, 162, 173, 205, 221, 231, 248, 258, 280, 301, 306, 322, 352, 365, 377, 436, 454, 481, 509, 542, 595, 600, 621, 648, 664, 668, 698, 720, 736, 746, 759, 801, 830, 844, 877, 896, 918, 929, 937, 938, 942, 956, 978, 994, 1011, 1020, 1033, 1040, 1049, 1084, 1105, 1132, 1143, 1152, 1162, 1168, 1204, 1211, 1213, 1242, 1247, 1251, 1283, 1307, 1316, 1328, 1330, 1335, 1356, 1374, 1377, 1386, 1413, 1418, 1422, 1452, 1461, 1469, 1480, 1499, 1503, 1512, 1514, 1538, 1615, 1665, 1694, 1720, 3027, 3038, 3046, 3052, 3066, 3068, 3096, 3101, 3113, 3119, 3136, 3136, 3144, 3148, 3157, 3243, 3269
Zero-point energy: 8.505 eV
Entropy at 298.15 K (vibrations below 60 cm^-1 counted as 60): 581.4 J/(mol K)
Rotational constants (GHz): 0.635, 0.137, 0.132

39
C=C[C@@H]1Cc2nc(O[C@@]3(C)Cc4conc4C[C@@H]3F)oc2C1
C 1.6151 -0.7680 -1.3892
H -3.3844 -0.6297 -1.4500
C -3.4232 -1.0841 1.2093
C -0.2460 -0.5282 -0.3942
O 0.6205 -1.4969 -0.7788
H 2.9779 0.2711 -3.5596
O -1.3066 -1.0131 0.2288
C -2.4724 -0.1697 0.4373
H 2.1139 2.1720 -2.5162
H -3.8026 -3.1217 3.5772
C -1.3157 0.6853 2.5483
C 1.3026 0.5266 -1.3280
C -2.9050 -1.3276 2.5883
C -3.1606 -2.2595 3.5351
H 5.3893 -0.2016 -2.9552
O -2.4388 -2.0176 4.6431
C 3.3107 0.3216 -2.5190
H 2.9286 1.8635 -0.9832
C -3.0675 0.2491 -0.8902
H 6.4680 1.7802 -2.1371
H -2.3435 0.8100 -1.4763
H 3.0067 -1.8681 -2.6564
H -3.9337 0.8821 -0.7081
H -3.5298 -2.0120 0.6485
C -2.0973 1.0493 1.3015
H -0.2902 0.4500 2.2613
H 4.8496 2.5132 -1.6454
C 2.9669 -1.0822 -1.9035
H -1.5620 1.7835 0.7081
F -3.3116 1.6248 1.6855
H -1.2823 1.5480 3.2113
H -4.3974 -0.5973 1.2462
N 0.0809 0.6957 -0.6690
C 5.3939 1.6849 -2.0761
C 4.7828 0.5896 -2.5250
N -1.6622 -0.8793 4.4321
C 2.4138 1.3892 -1.8212
H 3.6580 -1.3445 -1.0990
C -1.9463 -0.4887 3.2185

**C=C[C@@H]1Cc2nc(O[C@]3(C)Cc4conc4C[C@@H]3F)oc2C1, C16H17FN2O3**

Vibrational wavenumbers, cm⁻¹: 21, 43, 46, 58, 77, 89, 124, 150, 183, 207, 225, 232, 243, 260, 286, 307, 310, 323, 339, 370, 383, 396, 415, 475, 545, 560, 588, 601, 631, 642, 664, 684, 708, 716, 738, 743, 774, 815, 830, 854, 862, 898, 918, 932, 940, 943, 949, 963, 974, 978, 1018, 1021, 1023, 1029, 1047, 1086, 1123, 1131, 1140, 1145, 1152, 1167, 1208, 1223, 1230, 1248, 1251, 1253, 1286, 1307, 1315, 1321, 1325, 1329, 1342, 1353, 1386, 1390, 1402, 1416, 1423, 1450, 1466, 1469, 1490, 1499, 1503, 1511, 1514, 1536, 1615, 1664, 1694, 1724, 3035, 3036, 3052, 3062, 3065, 3066, 3096, 3100, 3113, 3120, 3126, 3128, 3134, 3146, 3156, 3237, 3269
Zero-point energy: 8.504 eV
Entropy at 298.15 K (vibrations below 60 cm^-1 counted as 60): 584.7 J/(mol K)
Rotational constants (GHz): 1.161, 0.109, 0.107

39
C=C[C@@H]1Cc2nc(O[C@]3(C)Cc4conc4C[C@@H]3F)oc2C1
N -5.0137 -2.7066 -1.7921
O 0.1871 -1.0917 -1.1648
O -4.7722 -3.9240 -2.4257
C 2.2901 1.1836 0.0978
H -3.1329 -4.9928 -3.0494
H -1.0057 -2.2141 -2.9252
H 4.2548 2.4357 3.1464
H -0.7050 -3.4930 -1.7503
C -3.4453 -4.0831 -2.5675
H -1.2525 -1.4075 1.2643
H 2.6795 3.8634 0.9327
H 0.8570 3.1144 2.1699
C -3.5979 -0.8902 -0.8822
C 0.7135 -0.1490 -0.4018
C -3.8331 -2.1871 -1.5831
N 0.2265 0.4860 0.6184
C 1.6019 2.3358 2.0137
H 1.7619 1.8357 2.9719
C -1.3411 -2.6387 -1.9799
H -4.2651 -0.1145 -1.2531
C 3.9169 3.2717 2.5406
H 4.0635 5.3455 2.2075
H 4.3048 1.3201 0.8244
F -2.0337 0.0272 -2.3957
C -1.2448 -2.1755 0.4962
C -2.7826 -3.0184 -2.0586
O 1.9656 0.1897 -0.7957
H -2.1458 -2.7819 0.5770
C 2.9376 2.9453 1.4620
C -2.1613 -0.4383 -1.0891
C 3.5208 1.9500 0.3969
C -1.1515 -1.5740 -0.8970
H -3.7882 -1.0024 0.1859
H -1.9151 0.3862 -0.4251
H 3.9479 2.4887 -0.4470
C 1.2707 1.3604 0.9376
C 4.3823 4.4937 2.7942
H -0.3847 -2.8243 0.6558
H 5.0899 4.6741 3.5901

**C=C[C@@H]1Cc2nc(O[C@]3(C)Cc4conc4C[C@H]3F)oc2C1, C16H17FN2O3**

Vibrational wavenumbers, cm⁻¹: 21, 34, 44, 58, 72, 106, 122, 159, 180, 205, 225, 237, 254, 259, 296, 305, 309, 319, 327, 360, 378, 397, 447, 462, 505, 563, 599, 601, 623, 642, 666, 684, 701, 725, 738, 742, 759, 806, 828, 842, 876, 895, 917, 929, 941, 942, 948, 957, 978, 978, 1018, 1021, 1023, 1029, 1049, 1084, 1123, 1133, 1140, 1144, 1162, 1167, 1210, 1213, 1229, 1242, 1250, 1252, 1283, 1306, 1316, 1321, 1329, 1330, 1346, 1356, 1376, 1385, 1413, 1417, 1422, 1452, 1466, 1468, 1480, 1498, 1503, 1511, 1514, 1538, 1615, 1666, 1694, 1722, 3036, 3038, 3052, 3062, 3066, 3068, 3098, 3102, 3112, 3119, 3134, 3135, 3141, 3146, 3150, 3238, 3269
Zero-point energy: 8.502 eV
Entropy at 298.15 K (vibrations below 60 cm^-1 counted as 60): 584.3 J/(mol K)
Rotational constants (GHz): 0.694, 0.132, 0.125

39
C=C[C@@H]1Cc2nc(O[C@]3(C)Cc4conc4C[C@H]3F)oc2C1
N -0.4326 -0.7136 -0.4364
H -0.6009 1.8281 -3.7378
H -2.9591 0.5496 2.0180
H -0.2619 -1.9720 1.6251
C 0.2653 1.2714 -3.3721
C -2.3665 -0.3639 2.0403
C 0.3768 -0.1363 -4.0585
F -0.4757 -1.9478 3.6235
O -0.3717 0.8599 1.3457
C 1.2878 1.7799 4.8540
H 0.3526 -2.1219 -3.1009
C -0.8063 0.7847 3.6369
H -1.3634 0.2645 4.4154
C -0.9218 -0.0337 2.3510
C 1.4275 -1.0139 2.5672
H -1.2556 -1.4542 -3.3555
O 0.0166 1.4784 -0.7574
C 0.6265 0.9360 4.0292
C -0.1766 -0.4606 -1.7883
H -2.4490 -0.8716 1.0827
C 0.0943 0.8318 -1.9691
H 0.9855 2.6126 5.4645
C -0.2290 -1.2017 -3.0796
O 2.5969 1.4762 4.8898
H -0.1001 -0.4310 -7.4986
H 1.9463 -1.9245 2.8616
H 1.4679 -0.6236 -6.5395
C -0.2940 0.4644 0.0861
C -0.2512 -0.1668 -5.4127
H -2.7568 -1.0174 2.8180
C 0.4049 -0.4206 -6.5438
H -1.2829 1.7494 3.4668
C -0.0567 -1.3039 2.4558
H 1.8031 -0.7226 1.5857
H -1.3181 0.0338 -5.4481
C 1.6582 0.0826 3.5529
H 1.1534 1.8708 -3.5648
N 2.8265 0.3855 4.0525
H 1.4400 -0.3578 -4.1595

**C=CON[C@@H]1[C@@H](O)CCC[C@@H]1C#N, C9H14N2O2**

Vibrational wavenumbers, cm⁻¹: 49, 72, 97, 122, 136, 158, 209, 222, 235, 278, 325, 348, 371, 413, 421, 462, 517, 523, 614, 637, 687, 714, 792, 858, 868, 879, 890, 921, 926, 950, 983, 997, 1049, 1066, 1093, 1105, 1116, 1132, 1159, 1186, 1200, 1219, 1263, 1278, 1303, 1330, 1337, 1350, 1359, 1372, 1382, 1402, 1404, 1425, 1453, 1481, 1493, 1498, 1507, 1690, 2290, 3003, 3022, 3033, 3042, 3047, 3081, 3082, 3097, 3105, 3183, 3207, 3289, 3500, 3850
Zero-point energy: 6.209 eV
Entropy at 298.15 K (vibrations below 60 cm^-1 counted as 60): 467.2 J/(mol K)
Rotational constants (GHz): 1.150, 0.640, 0.509

27
C=CON[C@@H]1[C@@H](O)CCC[C@@H]1C#N
C 1.1991 -1.0978 -0.0402
C -0.6373 0.7283 -1.5102
C -0.9907 0.1219 -0.2203
H -0.5361 -1.8774 -2.1141
C -1.7184 -1.2092 -0.4502
H 1.8321 0.9171 1.3412
C -0.1623 3.1007 1.4065
C 0.0757 3.6690 0.2290
C 0.2624 -0.1096 0.6324
H 0.6344 3.1782 -0.5494
H -2.6075 -1.0439 -1.0569
C -0.7919 -2.2243 -1.1102
H 1.1605 -3.1047 -0.7966
H -0.7204 3.5844 2.1957
H -0.0636 -0.5442 1.5852
N -0.3645 1.1486 -2.5524
O 0.2169 1.8598 1.8420
H 0.2416 -2.8539 0.6824
H -2.0472 -1.5817 0.5223
H -1.3064 -3.1777 -1.2258
H -0.3146 4.6599 0.0612
H 1.5403 -0.6658 -0.9872
C 0.4811 -2.4163 -0.2900
N 0.9706 1.1408 0.8531
H -1.6346 0.8278 0.3054
O 2.3023 -1.2581 0.8460
H 2.9788 -1.7715 0.4011